**Conformers (computed, isolated molecules, atoms numbered as in the SMILES, hydrogens last, ±0.004 eV)**

**NC/C=C\[C@@H]1CO1**

conformer: shape | relative energy (eV)
1: H8-N1-C2-C3 172°; N1-C2-C3-C4 63°; C3-C4-C5-C6 -150° | 0.000
2: H8-N1-C2-C3 -172°; N1-C2-C3-C4 -101°; C3-C4-C5-C6 102° | 0.006
3: H8-N1-C2-C3 175°; N1-C2-C3-C4 141°; C3-C4-C5-C6 97° | 0.035
4: H8-N1-C2-C3 -66°; N1-C2-C3-C4 132°; C3-C4-C5-C6 -82° | 0.045
5: H8-N1-C2-C3 173°; N1-C2-C3-C4 11°; C3-C4-C5-C6 133°; hydrogen bond N1-H···O7 2.16 Å | 0.070

**NC/C=C\C=O**

1: H7-N1-C2-C3 -70°; N1-C2-C3-C4 127°; C3-C4-C5-O6 178° | 0.000
2: H7-N1-C2-C3 -56°; N1-C2-C3-C4 119°; C3-C4-C5-O6 179° | 0.009
3: H7-N1-C2-C3 172°; N1-C2-C3-C4 166°; C3-C4-C5-O6 9° | 0.022
4: H7-N1-C2-C3 53°; N1-C2-C3-C4 78°; C3-C4-C5-O6 -16° | 0.025
5: H7-N1-C2-C3 61°; N1-C2-C3-C4 39°; C3-C4-C5-O6 -180° | 0.068

**NC/C=C/Cc1ccccc1**

1: H12-N1-C2-C3 -63°; N1-C2-C3-C4 -116°; C3-C4-C5-C6 -1°; C4-C5-C6-C7 90° | 0.000
2: H12-N1-C2-C3 176°; N1-C2-C3-C4 122°; C3-C4-C5-C6 120°; C4-C5-C6-C7 101° | 0.000
3: H12-N1-C2-C3 -58°; N1-C2-C3-C4 0°; C3-C4-C5-C6 0°; C4-C5-C6-C7 -90° | 0.006
4: H12-N1-C2-C3 177°; N1-C2-C3-C4 122°; C3-C4-C5-C6 -119°; C4-C5-C6-C7 77° | 0.006
5: H12-N1-C2-C3 -58°; N1-C2-C3-C4 0°; C3-C4-C5-C6 120°; C4-C5-C6-C7 100° | 0.010

**NC/C=C\Cc1ccccc1**

1: H12-N1-C2-C3 65°; N1-C2-C3-C4 107°; C3-C4-C5-C6 -103°; C4-C5-C6-C7 91° | 0.000
2: H12-N1-C2-C3 63°; N1-C2-C3-C4 101°; C3-C4-C5-C6 -93°; C4-C5-C6-C7 -79° | 0.000
3: H12-N1-C2-C3 55°; N1-C2-C3-C4 -114°; C3-C4-C5-C6 -112°; C4-C5-C6-C7 -117° | 0.002
4: H12-N1-C2-C3 177°; N1-C2-C3-C4 129°; C3-C4-C5-C6 110°; C4-C5-C6-C7 111° | 0.004

**NC/C=C/Cl**

1: H6-N1-C2-C3 -55°; N1-C2-C3-C4 117° | 0.000
2: H6-N1-C2-C3 -72°; N1-C2-C3-C4 -7° | 0.004
3: H6-N1-C2-C3 -59°; N1-C2-C3-C4 0° | 0.013
4: H6-N1-C2-C3 62°; N1-C2-C3-C4 119° | 0.065

**NC/C=C\Cl**

1: H6-N1-C2-C3 -176°; N1-C2-C3-C4 -129° | 0.000
2: H6-N1-C2-C3 -58°; N1-C2-C3-C4 116° | 0.008
3: H6-N1-C2-C3 -57°; N1-C2-C3-C4 -2° | 0.112